## Calculated conformers (isolated molecules, atoms numbered as in the SMILES, hydrogens last, ±0.1 kcal/mol)

### CC[C@H]1CCC[C@H](CN)O1

conformer: shape, energy above the lowest (kcal/mol)
1: C1-C2-C3-C4 -178°; C6-C7-C8-N9 179°; C7-C8-N9-H26 -63°; C2 on C3 axial; C8 on C7 equatorial, 0.00
2: C1-C2-C3-C4 -179°; C6-C7-C8-N9 -64°; C7-C8-N9-H26 -51°; C2 on C3 axial; C8 on C7 equatorial, 0.76
3: C1-C2-C3-C4 68°; C6-C7-C8-N9 -60°; C7-C8-N9-H26 -178°; C2 on C3 axial; C8 on C7 equatorial, 1.35
4: C1-C2-C3-C4 -63°; C6-C7-C8-N9 -179°; C7-C8-N9-H26 -64°; C2 on C3 equatorial; C8 on C7 axial, 1.44
5: C1-C2-C3-C4 64°; C6-C7-C8-N9 68°; C7-C8-N9-H26 -64°; C2 on C3 equatorial; C8 on C7 axial, 2.42

### CC[C@H]1CCC[C@@H](CN)O1

1: C1-C2-C3-C4 177°; C6-C7-C8-N9 -176°; C7-C8-N9-H26 -175°; C2 on C3 equatorial; C8 on C7 equatorial, 0.00
2: C1-C2-C3-C4 177°; C6-C7-C8-N9 -180°; C7-C8-N9-H26 -53°; C2 on C3 equatorial; C8 on C7 equatorial, 0.06
3: C1-C2-C3-C4 64°; C6-C7-C8-N9 -176°; C7-C8-N9-H26 -59°; C2 on C3 equatorial; C8 on C7 equatorial, 0.54
4: C1-C2-C3-C4 -62°; C6-C7-C8-N9 -176°; C7-C8-N9-H26 -176°; C2 on C3 equatorial; C8 on C7 equatorial, 0.89
5: C1-C2-C3-C4 65°; C6-C7-C8-N9 60°; C7-C8-N9-H26 61°; C2 on C3 equatorial; C8 on C7 equatorial, 1.17

### CC[C@H]1CCC[C@H](Cc2ccccc2)O1

1: C1-C2-C3-C4 -176°; C6-C7-C8-C9 173°; C7-C8-C9-C10 -92°; C2 on C3 axial; C8 on C7 equatorial, 0.00
2: C1-C2-C3-C4 -178°; C6-C7-C8-C9 65°; C7-C8-C9-C10 -102°; C2 on C3 axial; C8 on C7 equatorial, 0.55
3: C1-C2-C3-C4 -177°; C6-C7-C8-C9 -53°; C7-C8-C9-C10 -73°; C2 on C3 axial; C8 on C7 equatorial, 1.09
4: C1-C2-C3-C4 69°; C6-C7-C8-C9 66°; C7-C8-C9-C10 76°; C2 on C3 axial; C8 on C7 equatorial, 1.32
5: C1-C2-C3-C4 69°; C6-C7-C8-C9 -53°; C7-C8-C9-C10 -73°; C2 on C3 axial; C8 on C7 equatorial, 1.83

### CC[C@H]1CCC[C@@H](Cc2ccccc2)O1

1: C1-C2-C3-C4 175°; C6-C7-C8-C9 -175°; C7-C8-C9-C10 -84°; C2 on C3 equatorial; C8 on C7 equatorial, 0.00
2: C1-C2-C3-C4 177°; C6-C7-C8-C9 -67°; C7-C8-C9-C10 -76°; C2 on C3 equatorial; C8 on C7 equatorial, 0.25
3: C1-C2-C3-C4 64°; C6-C7-C8-C9 -66°; C7-C8-C9-C10 -76°; C2 on C3 equatorial; C8 on C7 equatorial, 0.81
4: C1-C2-C3-C4 -63°; C6-C7-C8-C9 -67°; C7-C8-C9-C10 -75°; C2 on C3 equatorial; C8 on C7 equatorial, 1.15
5: C1-C2-C3-C4 65°; C6-C7-C8-C9 53°; C7-C8-C9-C10 -107°; C2 on C3 equatorial; C8 on C7 equatorial, 1.19

### CC[C@H]1CCC[C@@H](Cl)O1

1: C1-C2-C3-C4 177°; C2 on C3 equatorial; Cl8 on C7 equatorial, 0.00
2: C1-C2-C3-C4 -62°; C2 on C3 equatorial; Cl8 on C7 equatorial, 0.87
3: C1-C2-C3-C4 179°, 2.54
4: C1-C2-C3-C4 -57°, 2.85
5: C1-C2-C3-C4 62°, 5.43

### CC[C@H]1CCC[C@H](NC(C)=O)O1

1: C1-C2-C3-C4 65°; C6-C7-N8-C9 169°; C7-N8-C9-C10 -12°; C2 on C3 equatorial; N8 on C7 axial, 0.00
2: C1-C2-C3-C4 176°; C6-C7-N8-C9 76°; C7-N8-C9-C10 168°; C2 on C3 equatorial; N8 on C7 axial, 0.41
3: C1-C2-C3-C4 176°; C6-C7-N8-C9 75°; C7-N8-C9-C10 172°; C2 on C3 equatorial; N8 on C7 axial, 0.53
4: C1-C2-C3-C4 65°; C6-C7-N8-C9 76°; C7-N8-C9-C10 168°; C2 on C3 equatorial; N8 on C7 axial, 0.97
5: C1-C2-C3-C4 -61°; C6-C7-N8-C9 104°; C7-N8-C9-C10 174°; C2 on C3 equatorial; N8 on C7 axial, 2.00